# Isomers (computed, isolated molecules, 298.15 K)

## C7H14O (±0.18 kcal/mol)

isomer,relative enthalpy (kcal/mol)
CO[C@@H]1CC[C@@H](C)C1,0.0
CO[C@@H]1CC[C@H](C)C1,0.1

## C7H14NO2P (±0.2 kcal/mol)

isomer,relative enthalpy (kcal/mol)
CP(C)(=O)C/C=C\CC(N)=O,0.0
CP(C)(=O)C/C=C/CC(N)=O,1.5

## C14H19NS (±0.3 kcal/mol)

isomer,relative enthalpy (kcal/mol)
C(=N\c1ccccc1)/[C@@H]1CCCCSCC1,0.0
C(=N/c1ccccc1)/[C@@H]1CCCCSCC1,2.4

## C6H9BrOS (±0.4 kcal/mol)

isomer,relative enthalpy (kcal/mol)
C=C(C)CC(=S)OCBr,29.1
C[S@@](=O)/C=C(\Br)C1CC1,58.2
C=C[C@@H](OC)S/C=C\Br,48.1
O=C1CC[C@@H](Br)C[C@@H]1S,0.0

## C11H13NO5 (±0.3 kcal/mol)

isomer,relative enthalpy (kcal/mol)
CO[C@@](O)(Cc1ccc([N+](=O)[O-])cc1)[C@H]1CO1,1.7
CO[C@@](O)(Cc1ccc([N+](=O)[O-])cc1)[C@@H]1CO1,0.0

## C14H13N5O3S2 (±1 kcal/mol)

isomer,relative enthalpy (kcal/mol)
NCN(C(=O)c1ccc2cccnc2c1)c1nscc1S(N)(=O)=O,0.0
CCc1cccc(S(N)(=O)=O)c1NC(=O)c1cnnc2scnc12,12.9

## C5H12N2 (±0.3 kcal/mol)

isomer,relative enthalpy (kcal/mol)
CC(C)C(=N)CN,0.0
CC(=N)CN(C)C,10.3
CC(C)[C@@H]1N[C@H]1N,14.7
NC[C@@H](N)C1CC1,15.6
C/N=N/CC(C)C,21.7

## C5H10O2S (±0.18 kcal/mol)

isomer,relative enthalpy (kcal/mol)
CSC/C(O)=C/CO,0.0
CSC/C(O)=C\CO,1.7